Calculated conformers (isolated molecules, atoms numbered as in the SMILES, hydrogens last, ±0.4 kJ/mol)

CC(C)CNC(=O)[C@@H](N)CC(=O)O

| conformer | shape | ΔE (kJ/mol) |
| --- | --- | --- |
| 1 | C1-C2-C4-N5 -175°; C2-C4-N5-C6 86°; C4-N5-C6-O7 4°; N5-C6-C8-N9 26°; C6-C8-N9-H25 -158°; hydrogen bond O13-H···O7 1.85 Å | 0.0 |
| 2 | C1-C2-C4-N5 61°; C2-C4-N5-C6 102°; C4-N5-C6-O7 2°; N5-C6-C8-N9 25°; C6-C8-N9-H25 -158°; hydrogen bond N5-H···N9 2.15 Å; hydrogen bond O13-H···O7 1.86 Å | 0.1 |
| 3 | C1-C2-C4-N5 -62°; C2-C4-N5-C6 -83°; C4-N5-C6-O7 -1°; N5-C6-C8-N9 26°; C6-C8-N9-H25 -161°; hydrogen bond O13-H···O7 1.85 Å | 1.3 |
| 4 | C1-C2-C4-N5 -175°; C2-C4-N5-C6 86°; C4-N5-C6-O7 -2°; N5-C6-C8-N9 157°; C6-C8-N9-H25 -74°; hydrogen bond N5-H···O12 2.13 Å | 5.6 |
| 5 | C1-C2-C4-N5 175°; C2-C4-N5-C6 105°; C4-N5-C6-O7 1°; N5-C6-C8-N9 25°; C6-C8-N9-H25 -161° | 8.0 |

O=C(/C=C/[N+](=O)[O-])CC(F)(F)F

| conformer | shape | ΔE (kJ/mol) |
| --- | --- | --- |
| 1 | O1-C2-C3-C4 4°; C3-C4-N5-O6 -178°; O1-C2-C8-C9 -110°; C2-C8-C9-F10 56° | 0.0 |
| 2 | O1-C2-C3-C4 179°; C3-C4-N5-O6 -2°; O1-C2-C8-C9 94°; C2-C8-C9-F10 64° | 2.4 |
| 3 | O1-C2-C3-C4 -180°; C3-C4-N5-O6 -180°; O1-C2-C8-C9 0°; C2-C8-C9-F10 61° | 4.0 |